**Computed electron affinities of radicals (gas phase, 298.15 K, from a machine-learned potential, ±2 kJ/mol)**

radical: anion, electron affinity (kJ/mol)
- [CH2]S(=O)(=O)CCC(Cl)c1ccccc1: [CH2-]S(=O)(=O)CCC(Cl)c1ccccc1, 247.3
- CS(=O)(=O)[CH]CC(Cl)c1ccccc1: CS(=O)(=O)[CH-]CC(Cl)c1ccccc1, 231.3
- CC(C)(C)C1=CC=C(c2ccc(Cl)cc2)[N]1: CC(C)(C)c1ccc(-c2ccc(Cl)cc2)[n-]1, 236.4